Calculated tautomeric equilibria (gas phase, 298.15 K, ±0.2 to 0.8 kcal/mol):

tautomer A	tautomer B	ΔH (A to B) (kcal/mol)	ΔG (A to B) (kcal/mol)	B at equilibrium (%)
COCC=CC#CO	COCC=CC=C=O	-31.2	-30.4	>99
CSc1cc(C(F)(F)F)n[nH]1	CSc1cc(C(F)(F)F)[nH]n1	0.0	0.0	52
N=c1nccc(OC(F)(F)F)[nH]1	Nc1nccc(OC(F)(F)F)n1	-23.1	-23.0	>99
N=c1nc(OC(F)(F)F)cc[nH]1	Nc1nccc(OC(F)(F)F)n1	-15.7	-15.7	>99
C=C(O)Nc1cccc(C(O)=NCOC(C)=O)c1	CC(=O)Nc1cccc(C(=O)NCOC(C)=O)c1	-36.8	-38.1	>99
C=C(O)Nc1cccc(C(=O)NCOC(=C)O)c1	CC(=O)Nc1cccc(C(=O)NCOC(C)=O)c1	-51.9	-53.8	>99
CC(=O)OCN=C(O)c1cccc(N=C(C)O)c1	CC(=O)Nc1cccc(C(=O)NCOC(C)=O)c1	-23.4	-24.7	>99
CC(=O)OCNC(=O)c1cccc(N=C(C)O)c1	CC(=O)Nc1cccc(C(=O)NCOC(C)=O)c1	-10.3	-10.8	>99
CSC=CN	CSCC=N	0.6	0.5	30
C=CC=C(CCl)C(O)=C1CCC1	C=CC=C(CCl)C(=O)C1CCC1	-11.0	-10.9	>99
OC#CCc1ccco1	O=C=CCc1ccco1	-30.8	-29.5	>99
C=C(O)Nc1ccc2[nH]c(C3CC3)nc2c1	CC(=O)Nc1ccc2nc(C3CC3)[nH]c2c1	-25.3	-25.9	>99
CC(O)=Nc1ccc2nc(C3CC3)[nH]c2c1	CC(=O)Nc1ccc2nc(C3CC3)[nH]c2c1	-10.9	-11.5	>99
CC(O)=Nc1ccc2[nH]c(C3CC3)nc2c1	CC(=O)Nc1ccc2nc(C3CC3)[nH]c2c1	-11.2	-11.7	>99
CC(=O)Nc1ccc2[nH]c(C3CC3)nc2c1	CC(=O)Nc1ccc2nc(C3CC3)[nH]c2c1	-1.2	-1.2	89